Computed conformers (gas phase, atoms numbered as in the SMILES, hydrogens last, ±0.004 eV)

**c1cc(CC2CCC2)cc([C@@H]2CO2)c1**

conformer,shape,energy above the lowest (eV)
1,C2-C3-C4-C5 81°; C3-C4-C5-C6 66°; C9-C10-C11-C12 48°,0.000
2,C2-C3-C4-C5 -97°; C3-C4-C5-C6 66°; C9-C10-C11-C12 49°,0.002
3,C2-C3-C4-C5 -91°; C3-C4-C5-C6 68°; C9-C10-C11-C12 48°,0.002
4,C2-C3-C4-C5 88°; C3-C4-C5-C6 69°; C9-C10-C11-C12 -131°,0.007
5,C2-C3-C4-C5 -97°; C3-C4-C5-C6 172°; C9-C10-C11-C12 -131°,0.008

**NC(=O)c1ccc2cc(O)oc2c1**

conformer,shape,energy above the lowest (eV)
1,H14-N1-C2-O3 158°; N1-C2-C4-C5 -17°; C8-C9-O10-H19 -180°,0.000
2,H14-N1-C2-O3 -10°; N1-C2-C4-C5 -162°; C8-C9-O10-H19 180°,0.022
3,H14-N1-C2-O3 -10°; N1-C2-C4-C5 18°; C8-C9-O10-H19 0°,0.051
4,H14-N1-C2-O3 10°; N1-C2-C4-C5 162°; C8-C9-O10-H19 0°,0.057

**FC(F)(F)c1cccc(CCc2nncc3cnncc23)c1**

conformer,shape,energy above the lowest (eV)
1,F1-C2-C5-C6 -4°; C8-C9-C10-C11 -86°; C9-C10-C11-C12 -60°; C10-C11-C12-N13 -82°,0.000
2,F1-C2-C5-C6 -2°; C8-C9-C10-C11 86°; C9-C10-C11-C12 62°; C10-C11-C12-N13 83°,0.001
3,F1-C2-C5-C6 116°; C8-C9-C10-C11 93°; C9-C10-C11-C12 -64°; C10-C11-C12-N13 -84°,0.037
4,F1-C2-C5-C6 122°; C8-C9-C10-C11 105°; C9-C10-C11-C12 -67°; C10-C11-C12-N13 -24°,0.097
5,F1-C2-C5-C6 27°; C8-C9-C10-C11 99°; C9-C10-C11-C12 -66°; C10-C11-C12-N13 -33°,0.100

**O=[N+]([O-])C(=S)CC1CC1**

conformer,shape,energy above the lowest (eV)
1,O1-N2-C4-S5 -117°; N2-C4-C6-C7 62°; C4-C6-C7-C8 -155°,0.000
2,O1-N2-C4-S5 -128°; N2-C4-C6-C7 58°; C4-C6-C7-C8 76°,0.026
3,O1-N2-C4-S5 146°; N2-C4-C6-C7 88°; C4-C6-C7-C8 148°,0.053
4,O1-N2-C4-S5 16°; N2-C4-C6-C7 -99°; C4-C6-C7-C8 85°,0.080